Computed positions (Å) and forces (eV/Å, ±0.009), a distorted molecule. Atoms in the order of the SMILES, hydrogens last

# O[C@H]1C[C@@H]1/C=C/Br

Energy above the relaxed shape: 0.643 eV

atom x y z Fx Fy Fz
O1 1.292 -2.023 -1.003 -0.297 -0.242 -0.741
C2 0.576 -1.139 -0.174 -1.900 -1.861 0.319
C3 1.321 -0.039 0.455 -0.281 0.473 -0.886
C4 0.240 0.245 -0.695 0.017 -0.951 4.377
C5 -1.044 0.853 -0.306 0.238 0.079 0.760
C6 -1.354 1.357 0.902 -1.204 -0.937 -3.789
Br7 -3.016 1.985 1.340 -1.349 0.389 0.110
H8 0.719 -2.418 -1.708 0.568 0.810 1.234
H9 -0.233 -1.697 0.443 1.330 1.276 -0.956
H10 2.332 0.086 0.040 -0.480 -0.012 0.738
H11 1.081 0.239 1.501 0.426 -0.189 -0.994
H12 0.703 0.452 -1.574 0.864 0.750 -2.469
H13 -1.804 0.785 -1.042 -0.769 0.131 -0.528
H14 -0.751 1.503 1.676 2.840 0.283 2.825